# Interaction energies (computed, isolated molecules, molecules kept rigid in the shapes that they have in contact, zero with the same shapes far apart, ±0.004 eV)

## C#CCCN=O and aniline, Nc1ccccc1, N···C

| distance (Å) | energy (eV) |
| --- | --- |
| 2.75 | -0.141 |
| 2.95 | -0.252 |
| 3.15 | -0.277 |
| 3.35 | -0.263 |
| 3.55 | -0.233 |
| 3.85 | -0.183 |
| 4.15 | -0.139 |
| 4.65 | -0.086 |
| 5.15 | -0.055 |
| 6.15 | -0.024 |
| 7.15 | -0.013 |
| 9.15 | -0.004 |

## NC[C@@H](Br)CF and benzonitrile, N#Cc1ccccc1, N···C

| distance (Å) | energy (eV) |
| --- | --- |
| 2.85 | -0.170 |
| 3.05 | -0.263 |
| 3.25 | -0.285 |
| 3.45 | -0.272 |
| 3.65 | -0.244 |
| 3.95 | -0.196 |
| 4.25 | -0.154 |
| 4.75 | -0.102 |
| 5.25 | -0.069 |
| 6.25 | -0.035 |
| 7.25 | -0.020 |
| 9.25 | -0.009 |

## C#C/C=C/O and acetonitrile, CC#N, H···N

| distance (Å) | energy (eV) |
| --- | --- |
| 1.55 | -0.151 |
| 1.75 | -0.313 |
| 1.95 | -0.348 |
| 2.15 | -0.329 |
| 2.35 | -0.291 |
| 2.65 | -0.231 |
| 2.95 | -0.180 |
| 3.45 | -0.120 |
| 3.95 | -0.082 |
| 4.95 | -0.043 |
| 5.95 | -0.024 |
| 7.95 | -0.011 |